Bond dissociation enthalpy by substituent (calculated, isolated molecules, 298.15 K, from a machine-learned potential, ±0.02 eV):

substituent	molecule	product	bond dissociation enthalpy (eV)
isopropenyl	C=C(C)C(Cl)CCO	C=C(C)[CH]Cl + [CH2]CO	3.321
4-methylphenyl	Cc1ccc(C(Cl)CCO)cc1	Cc1ccc([CH]Cl)cc1 + [CH2]CO	3.371
4-(trifluoromethyl)phenyl	OCCC(Cl)c1ccc(C(F)(F)F)cc1	[CH2]CO + FC(F)(F)c1ccc([CH]Cl)cc1	3.382
propynyl	CC#CC(Cl)CCO	CC#C[CH]Cl + [CH2]CO	3.406
carbamoyl	NC(=O)C(Cl)CCO	NC(=O)[CH]Cl + [CH2]CO	3.726
tert-butyl	CC(C)(C)C(Cl)CCO	CC(C)(C)[CH]Cl + [CH2]CO	3.804
chloro	OCCC(Cl)Cl	[CH2]CO + Cl[CH]Cl	3.848
allyl	C=CCC(Cl)CCO	C=CC[CH]Cl + [CH2]CO	3.882
H	OCCCCl	[CH2]CO + [CH2]Cl	3.883
2-oxopropyl	CC(=O)CC(Cl)CCO	CC(=O)C[CH]Cl + [CH2]CO	3.902